## Computed electron affinities of radicals (isolated molecules, 298.15 K, from a machine-learned potential, ±0.02 eV)

radical: anion, electron affinity (eV)
[C]#Cc1cnc(SC)nc1: [C-]#Cc1cnc(SC)nc1, 3.561
[CH2]C(=O)OCC=Cc1cccc(C(=O)O)c1: [CH2-]C(=O)OCC=Cc1cccc(C(=O)O)c1, 2.004
CC(=O)OCC=Cc1cccc(C([O])=O)c1: CC(=O)OCC=Cc1cccc(C(=O)[O-])c1, 3.744
N#C[C](CC=O)c1ccc(F)cc1: N#C[C-](CC=O)c1ccc(F)cc1, 2.372
N#CC([CH]C=O)c1ccc(F)cc1: N#CC([CH-]C=O)c1ccc(F)cc1, 2.734
[C]#CN1CCC(C(F)(F)F)C1: [C-]#CN1CCC(C(F)(F)F)C1, 2.217
[CH2]C(=O)Oc1cccc([N+](=O)[O-])n1: [CH2-]C(=O)Oc1cccc([N+](=O)[O-])n1, 2.741
C=C[C](OC(=O)CCC)C(C)=O: C=C[C-](OC(=O)CCC)C(C)=O, 1.989
C=CC(OC(=O)[CH]CC)C(C)=O: C=CC(OC(=O)[CH-]CC)C(C)=O, 2.068
[CH2]C(=O)C(C=C)OC(=O)CCC: C=CC(OC(=O)CCC)C([CH2-])=O, 2.216